Acidities of CCC=NCC(N)=O, computed (isolated molecules, 298.15 K, ±1.9 kJ/mol):

| ion formed | atom | deprotonation enthalpy (kJ/mol) |
| --- | --- | --- |
| CCC=NCC([NH-])=O | N | 1509.4 |
| CCC=N[CH-]C(N)=O | C | 1511.0 |